Proton affinities of O=CC1CN(c2ccccc2)CCO1, computed (isolated molecules, 298.15 K, from a machine-learned potential, ±0.6 kcal/mol):

ion formed,atom,proton affinity (kcal/mol)
O=CC1C[NH+](c2ccccc2)CCO1,N,225.2
O=CC1CN(c2ccccc2)CC[OH+]1,O,195.2